Vibrations of c1ccc(OC[C@@]23CCC[C@H](OCc4cn[nH]n4)[C@@H]2SCN3)cc1, C17H22N4O2S, calculated (isolated molecules, harmonic)

Vibrational wavenumbers, cm⁻¹: 19, 25, 26, 37, 42, 64, 84, 98, 111, 114, 172, 192, 206, 224, 243, 271, 291, 326, 332, 350, 366, 419, 431, 453, 460, 502, 515, 520, 560, 561, 575, 616, 623, 674, 702, 706, 723, 729, 765, 780, 789, 800, 821, 830, 843, 856, 868, 875, 897, 914, 951, 956, 972, 977, 990, 996, 1007, 1014, 1024, 1027, 1030, 1045, 1077, 1086, 1090, 1107, 1117, 1124, 1141, 1156, 1159, 1170, 1174, 1194, 1206, 1211, 1220, 1242, 1246, 1276, 1282, 1287, 1290, 1313, 1316, 1325, 1330, 1349, 1350, 1359, 1370, 1379, 1391, 1398, 1415, 1421, 1427, 1480, 1487, 1491, 1492, 1503, 1511, 1512, 1515, 1532, 1536, 1565, 1637, 1652, 3019, 3029, 3034, 3045, 3049, 3063, 3072, 3074, 3078, 3090, 3095, 3116, 3120, 3136, 3183, 3189, 3201, 3211, 3221, 3271, 3529, 3675
Zero-point energy: 1010 kJ/mol
Entropy at 298.15 K (vibrations below 60 cm^-1 counted as 60): 632.6 J/(mol K)
Rotational constants (GHz): 0.508, 0.106, 0.096